Calculated conformers (gas phase, atoms numbered as in the SMILES, hydrogens last, ±0.1 kcal/mol)

CCOC(=O)C[Si](C)(C)[C@](O)(Cl)[C@H](C)c1cccc(C(N)=O)n1

conformer,shape,energy above the lowest (kcal/mol)
1,C1-C2-O3-C4 179°; C2-O3-C4-O5 -1°; O3-C4-C6-Si7 -112°; C4-C6-Si7-C8 41°; C6-Si7-C10-O11 56°; hydrogen bond O11-H···O5 1.79 Å,0.00
2,C1-C2-O3-C4 84°; C2-O3-C4-O5 1°; O3-C4-C6-Si7 74°; C4-C6-Si7-C8 -71°; C6-Si7-C10-O11 -55°; hydrogen bond O11-H···N23 1.87 Å,0.56
3,C1-C2-O3-C4 -84°; C2-O3-C4-O5 0°; O3-C4-C6-Si7 -89°; C4-C6-Si7-C8 118°; C6-Si7-C10-O11 -49°; hydrogen bond O11-H···N23 1.91 Å,0.71
4,C1-C2-O3-C4 -84°; C2-O3-C4-O5 4°; O3-C4-C6-Si7 71°; C4-C6-Si7-C8 -75°; C6-Si7-C10-O11 -53°; hydrogen bond O11-H···N23 1.88 Å,0.84
5,C1-C2-O3-C4 82°; C2-O3-C4-O5 0°; O3-C4-C6-Si7 105°; C4-C6-Si7-C8 77°; C6-Si7-C10-O11 71°; hydrogen bond O11-H···N23 1.91 Å,1.23

CCOC(=O)C[Si](C)(C)[C@](O)(Cl)[C@@H](C)c1cccc(C(N)=O)n1

conformer,shape,energy above the lowest (kcal/mol)
1,C1-C2-O3-C4 -83°; C2-O3-C4-O5 3°; O3-C4-C6-Si7 81°; C4-C6-Si7-C8 -68°; C6-Si7-C10-O11 -75°; hydrogen bond O11-H···N23 1.88 Å,0.00
2,C1-C2-O3-C4 -83°; C2-O3-C4-O5 -1°; O3-C4-C6-Si7 -96°; C4-C6-Si7-C8 43°; C6-Si7-C10-O11 -66°; hydrogen bond O11-H···N23 1.86 Å,0.03
3,C1-C2-O3-C4 -177°; C2-O3-C4-O5 -5°; O3-C4-C6-Si7 -71°; C4-C6-Si7-C8 -164°; C6-Si7-C10-O11 171°; hydrogen bond O11-H···N23 1.91 Å,1.04
4,C1-C2-O3-C4 179°; C2-O3-C4-O5 0°; O3-C4-C6-Si7 -174°; C4-C6-Si7-C8 -63°; C6-Si7-C10-O11 162°; hydrogen bond O11-H···N23 1.87 Å,3.77
5,C1-C2-O3-C4 -170°; C2-O3-C4-O5 175°; O3-C4-C6-Si7 -149°; C4-C6-Si7-C8 52°; C6-Si7-C10-O11 67°; hydrogen bond O11-H···O5 1.75 Å,3.81

FC(F)[N@]1C[C@H]1F

conformer,shape,energy above the lowest (kcal/mol)
1,F1-C2-N4-C5 34°,0.00
2,F1-C2-N4-C5 153°,2.38

11
FC(F)[N@]1C[C@H]1F conformer 1, 0.00 kcal/mol
F 1.665 -0.311 -0.775
C 1.217 0.653 0.089
F 1.961 0.530 1.201
N -0.147 0.505 0.430
C -0.701 -0.861 0.533
C -1.039 0.037 -0.581
F -2.242 0.653 -0.614
H 1.400 1.620 -0.371
H -0.046 -1.693 0.321
H -1.406 -0.975 1.341
H -0.661 -0.158 -1.574

11
FC(F)[N@]1C[C@H]1F conformer 2, 2.38 kcal/mol
F 1.608 1.113 -1.264
C 1.298 0.237 -0.291
F 2.247 0.309 0.661
N 0.051 0.612 0.280
C -0.731 -0.488 0.883
C -1.105 0.119 -0.400
F -2.143 0.979 -0.466
H 1.328 -0.771 -0.717
H -0.307 -1.484 0.868
H -1.263 -0.202 1.776
H -0.982 -0.423 -1.328

FC(F)[N@]1C[C@@H]1F

conformer,shape,energy above the lowest (kcal/mol)
1,F1-C2-N4-C5 -84°,0.00
2,F1-C2-N4-C5 145°,1.01

11
FC(F)[N@]1C[C@@H]1F conformer 1, 0.00 kcal/mol
F 1.807 0.576 1.337
C 0.502 0.262 1.210
F 0.125 -0.412 2.313
N 0.362 -0.603 0.088
C 0.269 0.073 -1.223
C -0.894 -0.576 -0.607
F -1.868 0.252 -0.137
H -0.070 1.189 1.163
H 0.829 -0.391 -2.019
H 0.243 1.156 -1.217
H -1.304 -1.527 -0.909

11
FC(F)[N@]1C[C@@H]1F conformer 2, 1.01 kcal/mol
F -1.214 1.867 -0.540
C -0.323 1.313 0.303
F 0.916 1.632 -0.166
N -0.577 -0.080 0.377
C 0.553 -1.014 0.530
C -0.246 -0.957 -0.707
F 0.354 -0.450 -1.810
H -0.424 1.766 1.285
H 0.410 -1.795 1.260
H 1.545 -0.594 0.441
H -0.994 -1.688 -0.972

CS/C=C(/C)F

conformer,shape,energy above the lowest (kcal/mol)
1,C1-S2-C3-C4 180°,0.00
2,C1-S2-C3-C4 -42°,0.32

13
CS/C=C(/C)F conformer 1, 0.00 kcal/mol
C -0.158 2.157 -1.670
S -0.597 0.410 -1.696
C -0.043 -0.024 -0.095
C -0.142 -1.252 0.405
C 0.287 -1.742 1.737
F -0.699 -2.218 -0.359
H 0.914 2.286 -1.539
H -0.447 2.563 -2.635
H -0.700 2.683 -0.888
H 0.402 0.752 0.511
H 1.023 -2.538 1.630
H 0.725 -0.931 2.313
H -0.565 -2.145 2.284

13
CS/C=C(/C)F conformer 2, 0.32 kcal/mol
C 2.009 -1.074 0.736
S 1.724 -0.728 -1.011
C 0.291 0.278 -0.980
C -0.799 0.123 -0.230
C -1.998 0.996 -0.186
F -0.890 -0.919 0.624
H 1.282 -1.773 1.133
H 3.004 -1.508 0.789
H 1.990 -0.148 1.306
H 0.301 1.111 -1.667
H -2.118 1.428 0.807
H -1.905 1.800 -0.911
H -2.891 0.414 -0.409

C1CC[C@H]2SCNC[C@H]2NC1

conformer,shape,energy above the lowest (kcal/mol)
1,C3 on C4 axial; N10 on C9 equatorial,0.00
2,C3 on C4 axial; N10 on C9 equatorial,2.67
3,C3 on C4 equatorial; N10 on C9 axial,3.78
4,differs in other angles,4.98
5,differs in other angles,5.01